Calculated positions (Å) and forces (kcal/mol/Å, ±0.2), a distorted molecule. Atoms in the order of the SMILES, hydrogens last

**C=CC/C=C/[C@H]1C[C@H]1OC(F)(F)F**

Energy above the relaxed shape: 6.6 kcal/mol

atom,x (Å),y (Å),z (Å),Fx (kcal/mol/Å),Fy (kcal/mol/Å),Fz (kcal/mol/Å)
C1,-0.303,-4.314,-1.575,-0.1,0.6,-0.3
C2,-0.728,-3.058,-1.438,0.0,-0.7,0.2
C3,-0.585,-2.251,-0.181,0.8,-0.1,0.1
C4,0.296,-1.054,-0.385,0.2,-0.5,0.0
C5,-0.100,0.208,-0.218,-1.0,0.0,0.4
C6,0.776,1.372,-0.431,0.3,0.0,-0.6
C7,0.182,2.646,-1.008,-0.6,0.0,0.2
C8,0.627,2.616,0.404,2.9,-0.4,-0.4
O9,-0.417,2.684,1.357,-8.7,-0.9,15.6
C10,-0.070,2.314,2.601,-38.7,5.2,28.2
F11,0.341,1.048,2.673,-10.2,9.9,5.4
F12,0.917,3.068,3.097,-14.3,-4.3,2.2
F13,-1.236,2.468,3.455,69.8,-9.4,-51.2
H14,0.169,-4.836,-0.753,0.0,-0.1,0.1
H15,-0.418,-4.850,-2.506,0.0,0.1,0.2
H16,-1.193,-2.556,-2.280,0.0,0.1,-0.2
H17,-0.167,-2.889,0.601,-0.2,0.2,-0.2
H18,-1.566,-1.915,0.161,-0.3,0.1,0.1
H19,1.316,-1.255,-0.699,0.0,0.0,0.0
H20,-1.119,0.412,0.098,0.3,0.0,-0.2
H21,1.792,1.139,-0.719,-0.1,0.0,0.2
H22,0.755,3.224,-1.715,0.0,0.1,0.2
H23,-0.887,2.635,-1.165,0.1,0.0,0.0
H24,1.512,3.159,0.700,-0.1,0.1,0.0